Calculated reaction enthalpies from bond strengths (isolated molecules, 298.15 K, bond dissociation enthalpies in kcal/mol, ±0.5 kcal/mol)

CC(C)(C)C1CC1 (tert-butylcyclopropane) + CCl (chloromethane) → CC (ethane) + CC(C)(Cl)C1CC1: ΔH -5.0 kcal/mol
  broken: C-C in CC(C)(C)C1CC1 (tert-butylcyclopropane) 85.2, C-Cl in CCl (chloromethane) 83.6
  formed: C-C in CC (ethane) 90.0, C-Cl in CC(C)(Cl)C1CC1 83.8

CC(C)(C)C1CC1C#N + Cl (hydrogen chloride) → CC(C)(C)C1C(Cl)C1C#N + [H][H] (hydrogen): ΔH 18.4 kcal/mol
  broken: C-H in CC(C)(C)C1CC1C#N 109.2, Cl-H in Cl (hydrogen chloride) 103.0
  formed: C-Cl in CC(C)(C)C1C(Cl)C1C#N 89.7, H-H in [H][H] (hydrogen) 104.1